## Isomers, computed (gas phase, 298.15 K, ±0.3 kcal/mol)

### C10H19N3O

| isomer | ΔH relative to the lowest isomer listed (kcal/mol) |
| --- | --- |
| CN[C@H]1CN[C@H](NC(C)=O)[C@@H]2CC[C@@H]21 | 0.0 |
| CN[C@H]1CN[C@H](NC(C)=O)[C@H]2CC[C@H]21 | 0.2 |
| CN[C@H]1CN[C@H](NC(C)=O)[C@H]2CC[C@@H]21 | 7.1 |
| CN[C@H]1CN[C@H](NC(C)=O)[C@@H]2CC[C@H]21 | 8.5 |

### C4H9ClOSi

| isomer | ΔH relative to the lowest isomer listed (kcal/mol) |
| --- | --- |
| CC(=O)CC[SiH2]Cl | 0.0 |
| O=C(C[SiH3])CCCl | 38.0 |
| CC(=O)[SiH2]CCCl | 40.6 |
| O=C[C@H](C[SiH3])CCl | 46.6 |
| O[C@H](/C=C/[SiH3])CCl | 54.2 |
| ClC[SiH2]C[C@H]1CO1 | 62.0 |